# Geometry, calculated (gas phase, Å, at the energy minimum)

## OCC[C@@H](O)[C@H](O)Cc1ccc(Cl)cc1, C11H15ClO3

Rotational constants (GHz): 0.895, 0.238, 0.209

30
OCC[C@@H](O)[C@H](O)Cc1ccc(Cl)cc1
O -3.934 0.252 -0.799
C -2.920 0.710 -1.702
C -1.768 -0.271 -1.828
C -1.010 -0.468 -0.524
O -1.833 -1.030 0.493
C 0.163 -1.427 -0.684
O -0.305 -2.707 -1.071
C 1.002 -1.537 0.593
C 1.636 -0.235 0.992
C 2.794 0.216 0.358
C 3.367 1.439 0.687
C 2.771 2.221 1.667
Cl 3.476 3.748 2.085
C 1.621 1.797 2.318
C 1.061 0.573 1.974
H -4.426 -0.447 -1.235
H -3.357 0.919 -2.679
H -2.571 1.654 -1.284
H -2.130 -1.237 -2.187
H -1.072 0.113 -2.579
H -0.624 0.504 -0.193
H -2.712 -0.643 0.394
H 0.795 -1.072 -1.501
H -1.007 -2.924 -0.448
H 1.767 -2.292 0.412
H 0.356 -1.900 1.393
H 3.261 -0.399 -0.400
H 4.266 1.783 0.197
H 1.175 2.418 3.081
H 0.158 0.239 2.470

## CC(C)(C)[C@@H]1CCC(=O)[C@@H](S)C1, C10H18OS

Rotational constants (GHz): 1.303, 0.533, 0.457

30
CC(C)(C)[C@@H]1CCC(=O)[C@@H](S)C1
C -2.156 0.203 -1.353
C -1.051 0.966 -0.617
C -0.248 1.777 -1.634
C -1.729 1.930 0.359
C -0.166 -0.031 0.173
C 0.926 0.636 1.014
C 1.652 -0.381 1.899
C 2.215 -1.518 1.085
O 3.351 -1.924 1.209
C 1.273 -2.142 0.074
S 0.089 -3.216 0.960
C 0.496 -1.088 -0.717
H -1.763 -0.415 -2.159
H -2.711 -0.440 -0.667
H -2.860 0.908 -1.797
H 0.534 2.366 -1.154
H -0.908 2.470 -2.156
H 0.217 1.138 -2.385
H -2.452 2.549 -0.173
H -2.264 1.384 1.139
H -1.016 2.600 0.838
H -0.842 -0.548 0.865
H 1.652 1.117 0.353
H 0.509 1.414 1.651
H 0.941 -0.807 2.612
H 2.467 0.072 2.458
H 1.860 -2.768 -0.594
H 1.010 -4.056 1.448
H -0.233 -1.598 -1.346
H 1.210 -0.596 -1.384

## CS(=O)(=O)C=C=CC=O, C5H6O3S

Rotational constants (GHz): 3.017, 0.802, 0.743

15
CS(=O)(=O)C=C=CC=O
C 0.574 2.042 -0.758
S -0.695 0.956 -1.324
O -1.806 1.065 -0.432
O -0.860 1.140 -2.733
C 0.050 -0.638 -1.098
C -0.229 -1.308 -0.020
C -0.494 -1.892 1.122
C 0.341 -1.606 2.318
O 1.251 -0.812 2.330
H 1.459 1.905 -1.372
H 0.180 3.049 -0.877
H 0.776 1.823 0.287
H 0.714 -0.979 -1.880
H -1.330 -2.572 1.217
H 0.068 -2.171 3.221

## C[C@@H]1CS[C@@H](N(C(=O)c2cncnc2)C(=O)c2nnon2)C1, C12H12N6O3S

Rotational constants (GHz): 0.443, 0.200, 0.174

34
C[C@@H]1CS[C@@H](N(C(=O)c2cncnc2)C(=O)c2nnon2)C1
C -0.422 1.902 4.035
C -0.620 1.459 2.594
C -1.933 1.964 2.011
S -2.236 0.988 0.511
C -1.264 -0.448 1.094
N -0.312 -0.873 0.055
C 0.718 0.015 -0.366
O 1.373 0.632 0.435
C 0.876 0.219 -1.827
C -0.182 0.159 -2.727
N -0.020 0.423 -4.024
C 1.216 0.741 -4.404
N 2.303 0.841 -3.631
C 2.119 0.587 -2.340
C -0.572 -2.071 -0.580
O -1.590 -2.709 -0.454
C 0.546 -2.646 -1.386
N 0.341 -3.360 -2.549
N 1.458 -3.770 -2.933
O 2.422 -3.336 -2.007
N 1.798 -2.627 -1.046
C -0.664 -0.060 2.452
H -0.416 2.988 4.114
H 0.526 1.534 4.426
H -1.223 1.520 4.671
H 0.194 1.842 1.981
H -2.757 1.818 2.710
H -1.889 3.016 1.733
H -1.930 -1.298 1.195
H -1.187 -0.085 -2.403
H 1.358 0.945 -5.457
H 2.977 0.665 -1.685
H 0.317 -0.513 2.580
H -1.326 -0.462 3.223